# Calculated vibrations of CC(=O)N1CC[C@@H](N(C)C)CC1=O, C9H16N2O2 (isolated molecules, harmonic)

Vibrational wavenumbers, cm⁻¹: 43, 54, 70, 78, 166, 220, 234, 236, 254, 264, 334, 357, 375, 404, 411, 454, 473, 524, 569, 586, 606, 637, 691, 732, 826, 883, 919, 960, 967, 1022, 1035, 1056, 1067, 1070, 1086, 1115, 1127, 1162, 1183, 1185, 1228, 1247, 1283, 1309, 1310, 1333, 1349, 1376, 1385, 1391, 1412, 1439, 1444, 1463, 1475, 1480, 1485, 1500, 1500, 1514, 1515, 1518, 1532, 1755, 1758, 2923, 2941, 2947, 3054, 3062, 3072, 3072, 3094, 3097, 3110, 3131, 3137, 3140, 3153, 3155, 3171
Zero-point energy: 662 kJ/mol
Entropy at 298.15 K (vibrations below 60 cm^-1 counted as 60): 471.9 J/(mol K)
Rotational constants (GHz): 1.373, 0.572, 0.488